Calculated positions (Å), a relaxed molecule. Atoms in no particular order

Positions:
C1 3.605 0.680 -0.770
F2 5.672 -0.074 0.053
C3 -1.507 -0.080 -0.220
H4 1.181 0.481 -3.113
C5 1.477 0.206 0.247
H6 -2.759 -0.047 2.172
C7 -2.908 -0.306 -0.510
H8 -4.364 0.647 2.191
F9 5.700 1.071 -1.772
H10 -4.911 -0.569 0.014
H11 -3.156 -0.430 -1.558
F12 5.306 2.043 0.110
C13 -3.790 -0.225 1.871
H14 -5.121 -3.234 3.629
C15 1.645 0.469 -2.135
C16 -0.580 0.003 -1.192
H17 -1.207 0.028 0.815
C18 -4.304 -1.401 2.577
C19 0.854 0.226 -1.011
C20 5.072 0.930 -0.602
H21 3.306 0.409 1.340
C22 3.011 0.698 -2.023
C23 -3.910 -0.379 0.380
C24 -4.740 -2.376 3.133
C25 2.835 0.431 0.367
H26 3.607 0.885 -2.903
H27 -0.911 -0.089 -2.221
H28 0.898 0.000 1.135

SMILES: C#CC/C=C\C=C\c1ccc(C(F)(F)F)cc1